Calculated vibrations (gas phase, harmonic)

CC(=O)N[C@@H](O)/C=C\C(=O)c1ccccc1, C12H13NO3

Harmonic vibrations (cm^-1): 20, 37, 49, 63, 72, 96, 135, 157, 180, 234, 275, 316, 357, 381, 409, 431, 458, 465, 504, 519, 556, 619, 624, 659, 679, 698, 705, 739, 794, 821, 852, 864, 910, 954, 998, 1004, 1014, 1015, 1020, 1024, 1034, 1054, 1064, 1100, 1109, 1139, 1176, 1198, 1222, 1267, 1277, 1321, 1333, 1351, 1356, 1407, 1439, 1463, 1481, 1484, 1492, 1530, 1550, 1627, 1647, 1657, 1702, 1714, 3060, 3123, 3145, 3152, 3177, 3185, 3193, 3199, 3205, 3211, 3215, 3638, 3680
Zero-point energy: 611 kJ/mol
Entropy at 298.15 K (vibrations below 60 cm^-1 counted as 60): 522.3 J/(mol K)
Rotational constants (GHz): 1.416, 0.223, 0.208

O=CN(CCl)C(=O)O, C3H4ClNO3

Harmonic vibrations (cm^-1): 59, 96, 124, 268, 321, 370, 396, 496, 594, 724, 742, 788, 823, 842, 950, 1036, 1190, 1207, 1283, 1344, 1400, 1438, 1480, 1498, 1745, 1870, 3056, 3126, 3211, 3372
Zero-point energy: 214 kJ/mol
Entropy at 298.15 K (vibrations below 60 cm^-1 counted as 60): 369.6 J/(mol K)
Rotational constants (GHz): 2.506, 1.320, 0.960

COC(CN)(OC)C(N)=O, C5H12N2O3

Harmonic vibrations (cm^-1): 48, 97, 113, 122, 162, 186, 205, 211, 252, 284, 313, 328, 353, 410, 420, 504, 540, 627, 652, 720, 776, 858, 949, 1023, 1052, 1096, 1106, 1126, 1158, 1183, 1186, 1196, 1225, 1229, 1277, 1372, 1397, 1433, 1470, 1480, 1487, 1504, 1511, 1520, 1526, 1601, 1690, 1761, 3032, 3038, 3054, 3105, 3107, 3116, 3145, 3154, 3504, 3579, 3605, 3750
Zero-point energy: 490 kJ/mol
Entropy at 298.15 K (vibrations below 60 cm^-1 counted as 60): 443.1 J/(mol K)
Rotational constants (GHz): 1.455, 1.248, 1.103

CC(C)(C)COC[N@@]1C[C@@H]1C#CO[C@@H](CCN)C(=O)OCCl, C15H25ClN2O4

Harmonic vibrations (cm^-1): 2, 11, 17, 26, 32, 36, 43, 72, 76, 81, 83, 99, 120, 136, 155, 176, 208, 213, 217, 238, 262, 265, 274, 298, 302, 315, 334, 338, 342, 363, 397, 411, 413, 440, 465, 474, 521, 537, 595, 637, 667, 735, 758, 770, 787, 799, 816, 851, 872, 890, 929, 947, 948, 956, 959, 965, 996, 1024, 1030, 1030, 1055, 1065, 1078, 1085, 1087, 1096, 1112, 1130, 1132, 1139, 1151, 1168, 1185, 1218, 1242, 1261, 1273, 1291, 1292, 1296, 1303, 1308, 1328, 1333, 1354, 1366, 1370, 1392, 1398, 1401, 1401, 1423, 1437, 1449, 1450, 1482, 1484, 1487, 1492, 1494, 1500, 1503, 1512, 1516, 1524, 1527, 1530, 1664, 1842, 2357, 2962, 2995, 2995, 3000, 3024, 3027, 3032, 3036, 3056, 3070, 3096, 3098, 3101, 3101, 3108, 3119, 3120, 3123, 3127, 3134, 3169, 3211, 3235, 3503, 3590
Zero-point energy: 1039 kJ/mol
Entropy at 298.15 K (vibrations below 60 cm^-1 counted as 60): 729.5 J/(mol K)
Rotational constants (GHz): 0.419, 0.080, 0.070

CC(C)(C)COC[N@@]1C[C@H]1C#CO[C@@H](CCN)C(=O)OCCl, C15H25ClN2O4

Harmonic vibrations (cm^-1): 19, 24, 33, 42, 44, 52, 61, 69, 75, 92, 100, 130, 135, 153, 172, 186, 215, 221, 263, 266, 271, 280, 288, 321, 330, 337, 342, 356, 372, 401, 410, 422, 425, 438, 467, 487, 533, 566, 580, 601, 621, 722, 755, 766, 773, 795, 805, 813, 888, 899, 930, 940, 945, 948, 956, 960, 967, 992, 1007, 1017, 1033, 1040, 1044, 1063, 1086, 1091, 1110, 1118, 1140, 1144, 1170, 1181, 1186, 1235, 1258, 1261, 1270, 1280, 1299, 1308, 1311, 1323, 1332, 1334, 1368, 1373, 1381, 1398, 1401, 1404, 1406, 1410, 1411, 1428, 1440, 1478, 1482, 1486, 1493, 1498, 1501, 1503, 1505, 1511, 1512, 1519, 1531, 1662, 1808, 2347, 2969, 2993, 3020, 3024, 3030, 3042, 3046, 3054, 3059, 3093, 3097, 3097, 3100, 3101, 3105, 3110, 3112, 3117, 3126, 3133, 3169, 3213, 3215, 3522, 3615
Zero-point energy: 1041 kJ/mol
Entropy at 298.15 K (vibrations below 60 cm^-1 counted as 60): 709.5 J/(mol K)
Rotational constants (GHz): 0.307, 0.184, 0.158

CC(=O)Oc1cc2ccc(C3CC3)cc2o1, C13H12O3

Harmonic vibrations (cm^-1): 30, 44, 63, 91, 105, 119, 182, 183, 240, 264, 316, 338, 374, 416, 454, 474, 525, 588, 589, 641, 644, 661, 728, 744, 759, 796, 805, 829, 834, 840, 868, 905, 930, 933, 962, 966, 999, 1044, 1052, 1060, 1071, 1074, 1132, 1138, 1166, 1171, 1206, 1221, 1234, 1248, 1301, 1315, 1348, 1375, 1406, 1412, 1473, 1476, 1481, 1487, 1512, 1542, 1627, 1640, 1676, 1832, 3069, 3144, 3144, 3148, 3168, 3176, 3187, 3199, 3200, 3230, 3244, 3313
Zero-point energy: 581 kJ/mol
Entropy at 298.15 K (vibrations below 60 cm^-1 counted as 60): 494.4 J/(mol K)
Rotational constants (GHz): 2.328, 0.213, 0.198